Enthalpies of isomers, computed (isolated molecules, 298.15 K)

C18H21NO3S (±4 kJ/mol)

| isomer | enthalpy above the lowest of these (kJ/mol) |
| --- | --- |
| CC(=O)[C@H]1SCN[C@@]2(C(=O)[C@H]3CCc4ccccc4C3)OC[C@@H]12 | 116.3 |
| CC(=O)c1cccc2cccc(NS(=O)(=O)C3CCCCC3)c12 | 0.0 |

C7H9N3O5S (±3 kJ/mol)

| isomer | enthalpy above the lowest of these (kJ/mol) |
| --- | --- |
| O=[N+]([O-])[C@H]1CNC[C@@H]1S(=O)(=O)c1ccon1 | 582.3 |
| COC(=O)CC(=O)c1cn[nH]c1S(N)(=O)=O | 150.3 |
| NS(=O)(=O)c1ncc(OCCC(=O)O)cn1 | 139.2 |
| NS(=O)(=O)Cc1c(O)ncnc1CC(=O)O | 0.0 |

C16H17NO (±3 kJ/mol)

| isomer | enthalpy above the lowest of these (kJ/mol) |
| --- | --- |
| C=C[C@H](O/C=C\C1CCC1)c1ccc(C#N)cc1 | 239.3 |
| C=C[C@H](N/C=C\c1ccco1)c1ccc(C)cc1 | 150.3 |
| C=C[C@H](Cc1ccccc1)N/C=C\c1ccco1 | 149.6 |
| Nc1ccc(/C=C\OCCc2ccccc2)cc1 | 57.0 |
| Cc1ccc(CO/C=C\c2ccc(N)cc2)cc1 | 53.7 |
| COc1ccc(/C=C(/C)c2ccc(N)cc2)cc1 | 50.1 |
| Nc1ccc(C/C(O)=C/Cc2ccccc2)cc1 | 13.8 |
| Nc1ccc(/C=C(\O)CCc2ccccc2)cc1 | 0.0 |

C17H28N4S (±1.3 kJ/mol)

| isomer | enthalpy above the lowest of these (kJ/mol) |
| --- | --- |
| NC[C@H]1[C@H](CCc2ccccn2)CS[C@]2(NN)CCCC[C@@H]12 | 14.7 |
| NC[C@H]1[C@H](CCc2ccccn2)CS[C@]2(NN)CCCC[C@H]12 | 5.0 |
| NC[C@H]1[C@@H](CCc2ccccn2)CS[C@]2(NN)CCCC[C@H]12 | 1.5 |
| NC[C@H]1[C@H](CCc2ccccn2)CS[C@@]2(NN)CCCC[C@H]12 | 0.0 |

C14H23N5OS (±1.3 kJ/mol)

| isomer | enthalpy above the lowest of these (kJ/mol) |
| --- | --- |
| CN(c1nc[nH]n1)[C@]12C[C@H]3CCCS[C@H]3C[C@@H]1CNCO2 | 51.1 |
| CN(c1nc[nH]n1)[C@]12C[C@H]3CCCS[C@H]3C[C@H]1CNCO2 | 40.7 |
| CN(c1nc[nH]n1)[C@]12C[C@H]3CCCS[C@@H]3C[C@@H]1CNCO2 | 21.4 |
| CN(c1nc[nH]n1)[C@]12C[C@@H]3CCCS[C@H]3C[C@H]1CNCO2 | 0.0 |

C8H9NO (±0.8 kJ/mol)

| isomer | enthalpy above the lowest of these (kJ/mol) |
| --- | --- |
| C=C(C)/C=C\[C@H](C#N)C=O | 17.1 |
| C=C(C)/C=C/[C@H](C#N)C=O | 0.0 |